# Proton affinities (computed, isolated molecules, 298.15 K, ±0.4 kcal/mol)

## CP(C)CCC(F)Cl

ion formed	atom	proton affinity (kcal/mol)
C[PH+](C)CCC(F)Cl	P	229.3

## C=CC(=O)N=[N+]=[N-]

ion formed	atom	proton affinity (kcal/mol)
C=CC(=[OH+])N=[N+]=[N-]	O	194.9